Conformers (computed, isolated molecules, atoms numbered as in the SMILES, hydrogens last, ±0.004 eV)

COC(=O)C/C(O)=C\c1ccc(N)cc1:

conformer: shape | ΔE (eV)
1: C1-O2-C3-O4 0°; O2-C3-C5-C6 -127°; C3-C5-C6-O7 -61°; C5-C6-O7-H21 30°; C6-C8-C9-C10 -46°; hydrogen bond O7-H···O4 2.00 Å | 0.000
2: C1-O2-C3-O4 0°; O2-C3-C5-C6 -142°; C3-C5-C6-O7 -49°; C5-C6-O7-H21 27°; C6-C8-C9-C10 46°; hydrogen bond O7-H···O4 1.87 Å | 0.001
3: C1-O2-C3-O4 1°; O2-C3-C5-C6 -152°; C3-C5-C6-O7 76°; C5-C6-O7-H21 -174°; C6-C8-C9-C10 -135° | 0.049
4: C1-O2-C3-O4 -2°; O2-C3-C5-C6 -44°; C3-C5-C6-O7 -66°; C5-C6-O7-H21 177°; C6-C8-C9-C10 -46° | 0.076

C[C@H]1CN1c1ccc([N+](=O)[O-])cc1:

1: C3-N4-C5-C6 -129°; C7-C8-N9-O10 0° | 0.000
2: C3-N4-C5-C6 141°; C7-C8-N9-O10 1° | 0.048
3: C3-N4-C5-C6 -33°; C7-C8-N9-O10 180° | 0.169

C=C[C@H]1CC[C@]2(S(=O)(=O)c3ccc(NN)cc3S)[C@H](NN)CC[C@H]12:

1: C1-C2-C3-C4 122°; C5-C6-S7-O8 168°; C6-S7-C10-C11 -89°; C12-C13-N14-N15 -165°; C13-N14-N15-H36 97° | 0.000
2: C1-C2-C3-C4 3°; C5-C6-S7-O8 43°; C6-S7-C10-C11 90°; C12-C13-N14-N15 -165°; C13-N14-N15-H36 95° | 0.066
3: C1-C2-C3-C4 122°; C5-C6-S7-O8 174°; C6-S7-C10-C11 -90°; C12-C13-N14-N15 -21°; C13-N14-N15-H36 -96° | 0.241
4: C1-C2-C3-C4 -128°; C5-C6-S7-O8 55°; C6-S7-C10-C11 -92°; C12-C13-N14-N15 -21°; C13-N14-N15-H36 -94° | 0.254
5: C1-C2-C3-C4 124°; C5-C6-S7-O8 -76°; C6-S7-C10-C11 5°; C12-C13-N14-N15 -22°; C13-N14-N15-H36 -37°; hydrogen bond N20-H···O8 2.23 Å | 0.348

C=C[C@H]1CC[C@]2(S(=O)(=O)c3ccc(NN)cc3S)[C@H]1CC[C@@H]2NN:

1: C1-C2-C3-C4 4°; C5-C6-S7-O8 59°; C6-S7-C10-C11 -87°; C12-C13-N14-N15 -161°; C13-N14-N15-H36 38°; hydrogen bond N23-H···O8 2.24 Å | 0.000
2: C1-C2-C3-C4 0°; C5-C6-S7-O8 -49°; C6-S7-C10-C11 -91°; C12-C13-N14-N15 163°; C13-N14-N15-H36 -38° | 0.009
3: C1-C2-C3-C4 130°; C5-C6-S7-O8 -163°; C6-S7-C10-C11 -86°; C12-C13-N14-N15 -161°; C13-N14-N15-H36 38° | 0.023
4: C1-C2-C3-C4 130°; C5-C6-S7-O8 -163°; C6-S7-C10-C11 89°; C12-C13-N14-N15 21°; C13-N14-N15-H36 -81°; hydrogen bond N23-H···O9 2.29 Å | 0.027
5: C1-C2-C3-C4 -139°; C5-C6-S7-O8 59°; C6-S7-C10-C11 -87°; C12-C13-N14-N15 -161°; C13-N14-N15-H36 -81°; hydrogen bond N23-H···O8 2.26 Å | 0.059

C=C[C@H]1CC[C@@]2(S(=O)(=O)c3ccc(NN)cc3S)[C@H](NN)CC[C@H]12:

1: C1-C2-C3-C4 124°; C5-C6-S7-O8 -55°; C6-S7-C10-C11 -89°; C12-C13-N14-N15 -161°; C13-N14-N15-H36 -80° | 0.000
2: C1-C2-C3-C4 7°; C5-C6-S7-O8 -177°; C6-S7-C10-C11 -95°; C12-C13-N14-N15 -162°; C13-N14-N15-H36 -79°; hydrogen bond N21-H···O9 2.28 Å | 0.040
3: C1-C2-C3-C4 -117°; C5-C6-S7-O8 69°; C6-S7-C10-C11 -90°; C12-C13-N14-N15 162°; C13-N14-N15-H36 82°; hydrogen bond N21-H···O8 2.16 Å | 0.066
4: C1-C2-C3-C4 121°; C5-C6-S7-O8 55°; C6-S7-C10-C11 -95°; C12-C13-N14-N15 -19°; C13-N14-N15-H36 -95° | 0.109
5: C1-C2-C3-C4 124°; C5-C6-S7-O8 -37°; C6-S7-C10-C11 -81°; C12-C13-N14-N15 164°; C13-N14-N15-H36 -95° | 0.144

C[Si](C)(C)Cc1cc(CC(=O)[C@H]2CC[C@@H](NO)CCS2)ns1:

1: C1-Si2-C5-C6 -63°; Si2-C5-C6-C7 -81°; C7-C8-C9-C10 129°; C8-C9-C10-O11 158°; C9-C10-C12-C13 172° | 0.000
2: C1-Si2-C5-C6 60°; Si2-C5-C6-C7 -83°; C7-C8-C9-C10 -81°; C8-C9-C10-O11 97°; C9-C10-C12-C13 148° | 0.032
3: C1-Si2-C5-C6 -58°; Si2-C5-C6-C7 -76°; C7-C8-C9-C10 68°; C8-C9-C10-O11 -26°; C9-C10-C12-C13 157° | 0.062
4: C1-Si2-C5-C6 179°; Si2-C5-C6-C7 -84°; C7-C8-C9-C10 -70°; C8-C9-C10-O11 -43°; C9-C10-C12-C13 157° | 0.098
5: C1-Si2-C5-C6 67°; Si2-C5-C6-C7 -74°; C7-C8-C9-C10 52°; C8-C9-C10-O11 -86°; C9-C10-C12-C13 -71° | 0.104